Conformers of C[C@@H](c1ccncc1S(N)(=O)=O)[C@@H]1NC[C@@H]2CCCC[C@H]2S1, calculated (gas phase, atoms numbered as in the SMILES, hydrogens last, machine-learned potential, ±0.1 kcal/mol)

| conformer | shape | energy above the lowest (kcal/mol) |
| --- | --- | --- |
| 1 | C1-C2-C3-C4 56°; C7-C8-S9-N10 -118°; C8-S9-N10-H30 100°; C1-C2-C13-N14 -175°; hydrogen bond N14-H···O11 2.26 Å | 0.00 |
| 2 | C1-C2-C3-C4 60°; C7-C8-S9-N10 107°; C8-S9-N10-H30 -65°; C1-C2-C13-N14 -64° | 1.30 |
| 3 | C1-C2-C3-C4 38°; C7-C8-S9-N10 3°; C8-S9-N10-H30 115°; C1-C2-C13-N14 55° | 2.42 |
| 4 | C1-C2-C3-C4 59°; C7-C8-S9-N10 107°; C8-S9-N10-H30 83°; C1-C2-C13-N14 176° | 3.09 |